Conformers (computed, gas phase, atoms numbered as in the SMILES, hydrogens last, from a machine-learned potential, ±0.4 kJ/mol):

CCOc1cncnc1/N=N/C1CCCCC1

conformer: shape | ΔE (kJ/mol)
- 1: C1-C2-O3-C4 179°; C2-O3-C4-C5 2°; N8-C9-N10-N11 -116°; N10-N11-C12-C13 110°; N11 on C12 equatorial | 0.00
- 2: C1-C2-O3-C4 -77°; C2-O3-C4-C5 -5°; N8-C9-N10-N11 -70°; N10-N11-C12-C13 -125°; N11 on C12 equatorial | 5.07
- 3: C1-C2-O3-C4 174°; C2-O3-C4-C5 106°; N8-C9-N10-N11 50°; N10-N11-C12-C13 -120°; N11 on C12 equatorial | 5.40
- 4: C1-C2-O3-C4 79°; C2-O3-C4-C5 2°; N8-C9-N10-N11 112°; N10-N11-C12-C13 126°; N11 on C12 equatorial | 5.54
- 5: C1-C2-O3-C4 -179°; C2-O3-C4-C5 0°; N8-C9-N10-N11 -83°; N10-N11-C12-C13 -64°; N11 on C12 equatorial | 7.85

CCOc1cncs1

- 1: C1-C2-O3-C4 180°; C2-O3-C4-C5 0° | 0.00
- 2: C1-C2-O3-C4 180°; C2-O3-C4-C5 -177° | 4.22
- 3: C1-C2-O3-C4 -79°; C2-O3-C4-C5 -2° | 4.72
- 4: C1-C2-O3-C4 68°; C2-O3-C4-C5 -139° | 5.77

15
CCOc1cncs1 conformer 1, 0.00 kJ/mol
C 1.55 0.32 -2.22
C 0.81 -0.28 -1.05
O 0.14 0.79 -0.38
C -0.57 0.40 0.70
C -0.76 -0.83 1.26
N -1.56 -0.84 2.37
C -1.98 0.35 2.65
S -1.43 1.60 1.58
H 0.85 0.81 -2.90
H 2.27 1.06 -1.88
H 2.07 -0.46 -2.77
H 1.50 -0.76 -0.36
H 0.07 -1.01 -1.38
H -0.33 -1.76 0.90
H -2.63 0.59 3.48

15
CCOc1cncs1 conformer 2, 4.22 kJ/mol
C -1.67 1.57 -1.52
C -1.23 0.53 -0.53
O 0.20 0.53 -0.51
C 0.79 -0.34 0.34
C 2.13 -0.45 0.54
N 2.51 -1.41 1.43
C 1.47 -2.03 1.91
S -0.06 -1.50 1.31
H -1.28 1.33 -2.51
H -2.76 1.60 -1.57
H -1.30 2.55 -1.23
H -1.61 0.75 0.47
H -1.58 -0.47 -0.82
H 2.87 0.16 0.05
H 1.52 -2.83 2.63

15
CCOc1cncs1 conformer 3, 4.72 kJ/mol
C -1.68 -1.11 0.84
C -0.23 -1.09 1.28
O 0.30 0.24 1.29
C 0.67 0.72 0.09
C 0.65 0.17 -1.16
N 1.14 0.99 -2.16
C 1.50 2.13 -1.68
S 1.30 2.33 0.02
H -1.79 -0.75 -0.18
H -2.06 -2.13 0.88
H -2.28 -0.49 1.49
H 0.40 -1.72 0.66
H -0.14 -1.42 2.31
H 0.30 -0.82 -1.41
H 1.91 2.93 -2.28

15
CCOc1cncs1 conformer 4, 5.77 kJ/mol
C -1.84 -0.85 0.63
C -1.68 0.57 0.13
O -0.43 1.15 0.56
C 0.67 0.61 -0.00
C 1.84 0.33 0.64
N 2.86 -0.12 -0.17
C 2.47 -0.18 -1.40
S 0.84 0.31 -1.71
H -1.79 -0.88 1.71
H -2.80 -1.24 0.31
H -1.06 -1.49 0.22
H -2.43 1.23 0.56
H -1.75 0.63 -0.95
H 1.99 0.45 1.70
H 3.09 -0.53 -2.21

CCOc1cnn([C@@H](O)c2ccccc2/C=N/c2ccccn2)n1

- 1: C1-C2-O3-C4 78°; C2-O3-C4-C5 -176°; N6-N7-C8-O9 122°; N7-C8-O9-H32 75°; N7-C8-C10-C11 103°; hydrogen bond O9-H···N17 1.73 Å | 0.00
- 2: C1-C2-O3-C4 179°; C2-O3-C4-C5 -177°; N6-N7-C8-O9 94°; N7-C8-O9-H32 74°; N7-C8-C10-C11 104°; hydrogen bond O9-H···N17 1.73 Å | 1.03
- 3: C1-C2-O3-C4 80°; C2-O3-C4-C5 173°; N6-N7-C8-O9 -172°; N7-C8-O9-H32 62°; N7-C8-C10-C11 122°; hydrogen bond O9-H···N17 1.82 Å | 8.55
- 4: C1-C2-O3-C4 -179°; C2-O3-C4-C5 0°; N6-N7-C8-O9 22°; N7-C8-O9-H32 61°; N7-C8-C10-C11 121°; hydrogen bond O9-H···N17 1.83 Å | 12.97
- 5: C1-C2-O3-C4 -79°; C2-O3-C4-C5 -180°; N6-N7-C8-O9 137°; N7-C8-O9-H32 -160°; N7-C8-C10-C11 -10°; hydrogen bond O9-H···N17 1.87 Å | 13.20

CCOc1cnn([C@@H](O)c2ccccc2/C=N\c2ccccn2)n1

- 1: C1-C2-O3-C4 78°; C2-O3-C4-C5 -177°; N6-N7-C8-O9 104°; N7-C8-O9-H32 153°; N7-C8-C10-C11 96°; hydrogen bond O9-H···N23 1.88 Å | 0.00
- 2: C1-C2-O3-C4 179°; C2-O3-C4-C5 -180°; N6-N7-C8-O9 -75°; N7-C8-O9-H32 153°; N7-C8-C10-C11 96°; hydrogen bond O9-H···N23 1.87 Å | 0.97
- 3: C1-C2-O3-C4 179°; C2-O3-C4-C5 2°; N6-N7-C8-O9 107°; N7-C8-O9-H32 151°; N7-C8-C10-C11 97°; hydrogen bond O9-H···N23 1.87 Å | 7.03
- 4: C1-C2-O3-C4 -180°; C2-O3-C4-C5 0°; N6-N7-C8-O9 -3°; N7-C8-O9-H32 82°; N7-C8-C10-C11 141°; hydrogen bond O9-H···N23 1.84 Å | 9.58
- 5: C1-C2-O3-C4 177°; C2-O3-C4-C5 178°; N6-N7-C8-O9 -2°; N7-C8-O9-H32 -4°; N7-C8-C10-C11 98°; hydrogen bond O9-H···N6 1.96 Å | 16.65